## Calculated proton affinities (gas phase, 298.15 K, machine-learned potential, ±0.4 kcal/mol)

### COc1cscc1C

ion formed      atom  proton affinity (kcal/mol)
C[OH+]c1cscc1C  O     185.3

### CC(=S)OCF

ion formed     atom  proton affinity (kcal/mol)
CC(=[SH+])OCF  S     196.8

### CCC(=O)SC

ion formed     atom  proton affinity (kcal/mol)
CCC(=[OH+])SC  O     200.8
CCC(=O)[SH+]C  S     189.6